# Conformers, calculated (isolated molecules, atoms numbered as in the SMILES, hydrogens last, ±0.4 kJ/mol)

## C=CC[C@@H]1COC(=O)[C@H]1OC(C)=O

conformer	shape	energy above the lowest (kJ/mol)
1	C1-C2-C3-C4 116°; C2-C3-C4-C5 -63°; C7-C9-O10-C11 -97°; C9-O10-C11-C12 173°	0.00
2	C1-C2-C3-C4 118°; C2-C3-C4-C5 -63°; C7-C9-O10-C11 -142°; C9-O10-C11-C12 177°	0.13
3	C1-C2-C3-C4 100°; C2-C3-C4-C5 51°; C7-C9-O10-C11 -129°; C9-O10-C11-C12 174°	2.16
4	C1-C2-C3-C4 -116°; C2-C3-C4-C5 -63°; C7-C9-O10-C11 -96°; C9-O10-C11-C12 173°	2.46
5	C1-C2-C3-C4 -114°; C2-C3-C4-C5 -61°; C7-C9-O10-C11 -141°; C9-O10-C11-C12 177°	2.46

## CCOC(=O)NCc1ccccc1

conformer	shape	energy above the lowest (kJ/mol)
1	C1-C2-O3-C4 -82°; C2-O3-C4-O5 -2°; O3-C4-N6-C7 -169°; C4-N6-C7-C8 87°; N6-C7-C8-C9 -76°	0.00
2	C1-C2-O3-C4 -82°; C2-O3-C4-O5 -3°; O3-C4-N6-C7 168°; C4-N6-C7-C8 -87°; N6-C7-C8-C9 75°	0.03
3	C1-C2-O3-C4 83°; C2-O3-C4-O5 3°; O3-C4-N6-C7 -168°; C4-N6-C7-C8 90°; N6-C7-C8-C9 108°	0.05
4	C1-C2-O3-C4 178°; C2-O3-C4-O5 -1°; O3-C4-N6-C7 169°; C4-N6-C7-C8 -87°; N6-C7-C8-C9 -102°	0.38

## NN[C@@]12C[C@@H](C#Cc3nnsc3F)CC[C@@H]1CC[C@@H]2C(F)F

conformer	shape	energy above the lowest (kJ/mol)
1	H23-N1-N2-C3 -149°; N1-N2-C3-C4 -170°; C18-C19-C20-F21 -49°; N2 on C3 axial; C19 on C3 equatorial; C6 on C5 axial; C17 on C16 axial	0.00
2	H23-N1-N2-C3 -139°; N1-N2-C3-C4 65°; C18-C19-C20-F21 -48°; N2 on C3 axial; C19 on C3 equatorial; C6 on C5 axial; C17 on C16 axial	8.91
3	H23-N1-N2-C3 -38°; N1-N2-C3-C4 177°; C18-C19-C20-F21 -179°; N2 on C3 axial; C19 on C3 equatorial; C6 on C5 axial; C17 on C16 axial	11.90
4	H23-N1-N2-C3 35°; N1-N2-C3-C4 -180°; C18-C19-C20-F21 174°; N2 on C3 axial; C19 on C3 equatorial; C6 on C5 axial; C17 on C16 axial	19.77
5	H23-N1-N2-C3 93°; N1-N2-C3-C4 -172°; C18-C19-C20-F21 -47°	24.23